Conformers, computed (isolated molecules, atoms numbered as in the SMILES, hydrogens last, from a machine-learned potential, ±0.004 eV)

C[C@H](NC(=O)c1c[nH]cn1)N[C@@H]1CC[C@H](C#N)SC1:

conformer: shape | energy above the lowest (eV)
1: C1-C2-N3-C4 136°; C2-N3-C4-O5 -4°; N3-C4-C6-C7 179°; C1-C2-N11-C12 -175°; C2-N11-C12-C13 -177°; N11 on C12 equatorial; C16 on C15 axial | 0.000
2: C1-C2-N3-C4 174°; C2-N3-C4-O5 -1°; N3-C4-C6-C7 180°; C1-C2-N11-C12 69°; C2-N11-C12-C13 -119°; N11 on C12 equatorial; C16 on C15 axial | 0.063
3: C1-C2-N3-C4 -72°; C2-N3-C4-O5 2°; N3-C4-C6-C7 -180°; C1-C2-N11-C12 177°; C2-N11-C12-C13 -176° | 0.237
4: C1-C2-N3-C4 162°; C2-N3-C4-O5 179°; N3-C4-C6-C7 -176°; C1-C2-N11-C12 72°; C2-N11-C12-C13 -148°; N11 on C12 equatorial; C16 on C15 axial; hydrogen bond N11-H···N10 2.22 Å | 0.266
5: C1-C2-N3-C4 -56°; C2-N3-C4-O5 14°; N3-C4-C6-C7 -176°; C1-C2-N11-C12 -166°; C2-N11-C12-C13 -101°; N11 on C12 equatorial; C16 on C15 axial; hydrogen bond N3-H···N10 2.24 Å | 0.312

C[C@H](NC(=O)c1ccc([N+](=O)[O-])nc1)O[C@H]1CS[C@@H](C=O)C1:

1: C1-C2-N3-C4 141°; C2-N3-C4-O5 -7°; N3-C4-C6-C7 -28°; C8-C9-N10-O11 176°; C1-C2-O15-C16 -170° | 0.000
2: C1-C2-N3-C4 140°; C2-N3-C4-O5 -8°; N3-C4-C6-C7 157°; C8-C9-N10-O11 -10°; C1-C2-O15-C16 -171°; hydrogen bond N3-H···O21 2.29 Å | 0.002
3: C1-C2-N3-C4 142°; C2-N3-C4-O5 -1°; N3-C4-C6-C7 159°; C8-C9-N10-O11 4°; C1-C2-O15-C16 -173° | 0.142
4: C1-C2-N3-C4 145°; C2-N3-C4-O5 -2°; N3-C4-C6-C7 26°; C8-C9-N10-O11 -176°; C1-C2-O15-C16 -173° | 0.165
5: C1-C2-N3-C4 139°; C2-N3-C4-O5 -6°; N3-C4-C6-C7 154°; C8-C9-N10-O11 -2°; C1-C2-O15-C16 -165° | 0.198

C[C@H](NC(=O)c1ccc([N+](=O)[O-])nc1)O[C@@H]1CS[C@H](C=O)C1:

1: C1-C2-N3-C4 117°; C2-N3-C4-O5 -6°; N3-C4-C6-C7 162°; C8-C9-N10-O11 4°; C1-C2-O15-C16 -150°; hydrogen bond N3-H···O21 2.19 Å | 0.000
2: C1-C2-N3-C4 143°; C2-N3-C4-O5 4°; N3-C4-C6-C7 -157°; C8-C9-N10-O11 -177°; C1-C2-O15-C16 -172° | 0.023
3: C1-C2-N3-C4 143°; C2-N3-C4-O5 1°; N3-C4-C6-C7 25°; C8-C9-N10-O11 178°; C1-C2-O15-C16 -171° | 0.050
4: C1-C2-N3-C4 157°; C2-N3-C4-O5 -13°; N3-C4-C6-C7 -156°; C8-C9-N10-O11 3°; C1-C2-O15-C16 -99° | 0.136
5: C1-C2-N3-C4 149°; C2-N3-C4-O5 -3°; N3-C4-C6-C7 24°; C8-C9-N10-O11 -7°; C1-C2-O15-C16 -166° | 0.152

C[C@H](NC(=O)c1ccc([N+](=O)[O-])nc1)O[C@@H]1CS[C@@H](C=O)C1:

1: C1-C2-N3-C4 132°; C2-N3-C4-O5 -1°; N3-C4-C6-C7 158°; C8-C9-N10-O11 3°; C1-C2-O15-C16 -154° | 0.000
2: C1-C2-N3-C4 87°; C2-N3-C4-O5 -7°; N3-C4-C6-C7 14°; C8-C9-N10-O11 -176°; C1-C2-O15-C16 -147° | 0.001
3: C1-C2-N3-C4 142°; C2-N3-C4-O5 -1°; N3-C4-C6-C7 -159°; C8-C9-N10-O11 178°; C1-C2-O15-C16 -172° | 0.029
4: C1-C2-N3-C4 142°; C2-N3-C4-O5 -1°; N3-C4-C6-C7 158°; C8-C9-N10-O11 2°; C1-C2-O15-C16 -169° | 0.043
5: C1-C2-N3-C4 81°; C2-N3-C4-O5 -5°; N3-C4-C6-C7 22°; C8-C9-N10-O11 174°; C1-C2-O15-C16 -85° | 0.150

C[C@H](NC(=O)c1ccc2nsnc2c1)Oc1nnn[nH]1:

1: C1-C2-N3-C4 134°; C2-N3-C4-O5 8°; N3-C4-C6-C7 -153°; C1-C2-O15-C16 -163°; C2-O15-C16-N17 177°; hydrogen bond N20-H···O5 1.83 Å | 0.000
2: C1-C2-N3-C4 -55°; C2-N3-C4-O5 6°; N3-C4-C6-C7 158°; C1-C2-O15-C16 -171°; C2-O15-C16-N17 1° | 0.009
3: C1-C2-N3-C4 134°; C2-N3-C4-O5 4°; N3-C4-C6-C7 157°; C1-C2-O15-C16 -162°; C2-O15-C16-N17 178°; hydrogen bond N20-H···O5 1.86 Å | 0.010
4: C1-C2-N3-C4 135°; C2-N3-C4-O5 6°; N3-C4-C6-C7 23°; C1-C2-O15-C16 -163°; C2-O15-C16-N17 177°; hydrogen bond N20-H···O5 1.83 Å | 0.032
5: C1-C2-N3-C4 133°; C2-N3-C4-O5 5°; N3-C4-C6-C7 -26°; C1-C2-O15-C16 -165°; C2-O15-C16-N17 -180°; hydrogen bond N20-H···O5 1.87 Å | 0.035

C[C@H](N[C@]1(Cc2ccsc2)CCCCNC1)c1cccc(N)c1:

1: C1-C2-N3-C4 168°; C2-N3-C4-C5 72°; N3-C4-C5-C6 -173°; C4-C5-C6-C7 -84°; C1-C2-C17-C18 -117° | 0.000
2: C1-C2-N3-C4 178°; C2-N3-C4-C5 79°; N3-C4-C5-C6 45°; C4-C5-C6-C7 -156°; C1-C2-C17-C18 -113° | 0.012
3: C1-C2-N3-C4 91°; C2-N3-C4-C5 -176°; N3-C4-C5-C6 72°; C4-C5-C6-C7 -68°; C1-C2-C17-C18 -113° | 0.096
4: C1-C2-N3-C4 167°; C2-N3-C4-C5 -61°; N3-C4-C5-C6 -60°; C4-C5-C6-C7 -102°; C1-C2-C17-C18 -105° | 0.102
5: C1-C2-N3-C4 163°; C2-N3-C4-C5 76°; N3-C4-C5-C6 63°; C4-C5-C6-C7 -19°; C1-C2-C17-C18 -108° | 0.179